Enthalpies of homolysis of OCCC1C=CC=C1 (computed, isolated molecules, 298.15 K, from a machine-learned potential, ±0.5 kcal/mol)

{"bond": "C-H", "radicals_formed": "OCCC1[C]=CC=C1 + [H]", "enthalpy_of_homolysis_kcal_per_mol": 116.0}
{"bond": "C-H", "radicals_formed": "OCCC1C=[C]C=C1 + [H]", "enthalpy_of_homolysis_kcal_per_mol": 115.4}
{"bond": "O-H", "radicals_formed": "[O]CCC1C=CC=C1 + [H]", "enthalpy_of_homolysis_kcal_per_mol": 105.3}
{"bond": "C-H", "radicals_formed": "OC[CH]C1C=CC=C1 + [H]", "enthalpy_of_homolysis_kcal_per_mol": 100.2}
{"bond": "C-H", "radicals_formed": "O[CH]CC1C=CC=C1 + [H]", "enthalpy_of_homolysis_kcal_per_mol": 94.8}
{"bond": "C-O", "radicals_formed": "[OH] + [CH2]CC1C=CC=C1", "enthalpy_of_homolysis_kcal_per_mol": 94.8}
{"bond": "C-C", "radicals_formed": "[CH2]O + [CH2]C1C=CC=C1", "enthalpy_of_homolysis_kcal_per_mol": 87.6}
{"bond": "C-H", "radicals_formed": "OCC[C]1C=CC=C1 + [H]", "enthalpy_of_homolysis_kcal_per_mol": 78.7}
{"bond": "C-C", "radicals_formed": "[CH2]CO + [CH]1C=CC=C1", "enthalpy_of_homolysis_kcal_per_mol": 71.7}